## Bond strengths (calculated, gas phase, 298.15 K, some bonds left out, ±1.8 kJ/mol)

### CC=COO

| bond | radicals formed | bond dissociation enthalpy (kJ/mol) |
| --- | --- | --- |
| C-C | methyl radical ([CH3]) + [CH]=COO | 431.5 |
| C-O | [CH]=CC + [O]O | 342.3 |
| O-O | CC=C[O] + hydroxyl radical ([OH]) | 72.9 |
| C-H | [CH2]C=COO + hydrogen atom ([H]) | 360.7 |
| C-H | C[C]=COO + hydrogen atom ([H]) | 463.1 |
| O-H | CC=CO[O] + hydrogen atom ([H]) | 357.9 |

### CC=COS(=O)(=O)O

| bond | radicals formed | bond dissociation enthalpy (kJ/mol) |
| --- | --- | --- |
| C-C | methyl radical ([CH3]) + [CH]=COS(=O)(=O)O | 440.6 |
| C-O | [CH]=CC + [O]S(=O)(=O)O | 422.3 |
| O-S | CC=C[O] + O=[S](=O)O | 237.3 |
| O-S | CC=CO[S](=O)=O + hydroxyl radical ([OH]) | 385.8 |
| C-H | [CH2]C=COS(=O)(=O)O + hydrogen atom ([H]) | 365.3 |
| C-H | C[C]=COS(=O)(=O)O + hydrogen atom ([H]) | 465.0 |
| C-H | CC=[C]OS(=O)(=O)O + hydrogen atom ([H]) | 476.4 |
| O-H | CC=COS([O])(=O)=O + hydrogen atom ([H]) | 457.4 |